Enthalpies of isomers, calculated (gas phase, 298.15 K, ±0.5 kcal/mol)

C6H8N2O2Si

isomer	relative enthalpy (kcal/mol)
O=C(O)N([SiH3])c1ccncc1	0.0
N#CC[C@H]1C(=O)NC(=O)[C@@H]1[SiH3]	9.5
CC(=O)Oc1nccc([SiH3])n1	26.0
O=[N+]([O-])[SiH2]Cc1ccncc1	74.9

C8H17NO3S

isomer	relative enthalpy (kcal/mol)
CC(C)(C)CNC(=O)CS(C)(=O)=O	0.0
CC(C)[C@H](C)C(=O)NCS(C)(=O)=O	2.6
CC(=O)NCCCCCS(C)(=O)=O	3.7
CC(=O)CS(=O)(=O)NCC(C)(C)C	10.9
CC(=O)CNS(=O)(=O)CC(C)(C)C	12.6
CO[C@H]1CCCCC[C@H]1S(N)(=O)=O	20.8
CO[C@H]1CC[C@@H](N)C[C@@H]1S(C)(=O)=O	21.2
NS(=O)(=O)CC[C@H]1CCCOCC1	21.5
CC(C)([C@H]1CCOCN1)S(C)(=O)=O	23.8
CO[C@H]1CC[C@](C)(S(C)(=O)=O)CN1	25.0
CN(C)[C@H]1CCC[C@H](S(C)(=O)=O)O1	30.1
C[C@H](CN(C)C)OC(=O)C[S@@](C)=O	33.7